## Conformers of COC[C@H]1C[C@@H]1c1ccc(F)cc1, calculated (gas phase, atoms numbered as in the SMILES, hydrogens last, ±0.1 kcal/mol)

| conformer | shape | relative energy (kcal/mol) |
| --- | --- | --- |
| 1 | C1-O2-C3-C4 65°; O2-C3-C4-C5 -164°; C5-C6-C7-C8 147° | 0.00 |
| 2 | C1-O2-C3-C4 -178°; O2-C3-C4-C5 -150°; C5-C6-C7-C8 -129° | 0.12 |
| 3 | C1-O2-C3-C4 68°; O2-C3-C4-C5 75°; C5-C6-C7-C8 -32° | 0.85 |
| 4 | C1-O2-C3-C4 178°; O2-C3-C4-C5 83°; C5-C6-C7-C8 -126° | 0.89 |
| 5 | C1-O2-C3-C4 -180°; O2-C3-C4-C5 -35°; C5-C6-C7-C8 -129° | 0.90 |